**Bond lengths and angles of CO/C(CNC(C)=O)=N/CCC(C)=O (calculated, gas phase, atoms numbered as in the SMILES, hydrogens last)**

| bond | length (Å) |
| --- | --- |
| C1-O2 | 1.425 |
| O2-C3 | 1.344 |
| C3-C4 | 1.509 |
| C4-N5 | 1.446 |
| N5-C6 | 1.357 |
| C6-C7 | 1.509 |
| C6=O8 | 1.220 |
| C3=N9 | 1.269 |
| N9-C10 | 1.452 |
| C10-C11 | 1.518 |
| C11-C12 | 1.511 |
| C12-C13 | 1.503 |
| C12=O14 | 1.215 |

| angle | value (degrees) |
| --- | --- |
| C1-O2-C3 | 115.8 |
| O2-C3-C4 | 110.7 |
| O2-C3-N9 | 120.8 |
| C4-C3-N9 | 128.5 |
| C3-C4-N5 | 109.8 |
| C4-N5-C6 | 121.0 |
| N5-C6-C7 | 115.0 |
| N5-C6-O8 | 122.8 |
| C7-C6-O8 | 122.2 |
| C3-N9-C10 | 119.6 |
| N9-C10-C11 | 109.1 |
| C10-C11-C12 | 113.8 |
| C11-C12-C13 | 116.5 |
| C11-C12-O14 | 122.2 |